## Geometry (computed, gas phase, Å, at the energy minimum)

### CC(=O)CC[C@H]([SiH3])CN, C6H15NOSi

24
CC(=O)CC[C@H]([SiH3])CN
O -0.90 -0.46 2.07
N 1.62 0.68 0.58
H -0.77 1.67 3.41
H 2.36 -1.07 -0.39
C 0.42 -0.55 -1.20
C 1.42 -0.63 -0.04
C -1.03 0.63 1.56
C -1.37 0.80 0.10
H 1.01 -1.30 0.72
H -0.15 2.52 1.98
H -0.36 -1.99 -3.42
C -1.05 -0.41 -0.77
H -2.45 0.99 0.07
C -0.95 1.90 2.37
H -1.66 -0.36 -1.67
H -0.89 1.70 -0.28
H -1.35 -1.31 -0.22
H 1.97 -2.12 -2.87
H 0.69 0.32 -1.81
H -1.88 2.46 2.27
H 2.17 1.26 -0.04
H 0.36 -3.29 -1.53
Si 0.61 -2.06 -2.31
H 2.16 0.58 1.43

Rotational constants (GHz): 2.481, 0.755, 0.678

### CC(=O)N[C@H](C)CN, C5H12N2O

20
CC(=O)N[C@H](C)CN
H -2.47 2.22 -1.34
H -1.15 -1.79 -0.96
O -0.67 0.46 -2.44
H -1.08 3.04 -2.03
C -1.40 2.38 -1.23
C 1.56 -0.71 0.91
H 1.09 -0.83 -1.17
N -0.08 0.59 -0.26
H -0.21 1.05 0.62
H 0.02 -2.80 -0.10
N 0.91 -0.35 2.17
H 2.06 -1.69 0.94
H 0.36 -1.13 2.52
H -1.06 -1.73 0.80
H 1.60 -0.15 2.88
C -0.69 1.06 -1.38
H -1.21 2.86 -0.27
H 2.32 0.04 0.71
C 0.56 -0.71 -0.23
C -0.47 -1.83 -0.11

Rotational constants (GHz): 3.484, 1.222, 1.036

### CC(=O)N[C@H](CN)CS, C5H12N2OS

21
CC(=O)N[C@H](CN)CS
H -1.83 -0.65 -1.86
H -2.12 -1.03 0.68
C -0.00 -0.74 0.51
C 1.25 -1.49 0.08
H 0.07 2.85 -1.23
H 2.66 -0.48 1.17
H -1.18 -2.52 0.74
H 0.03 -0.56 1.60
H -0.18 3.56 0.38
C -1.27 -1.55 0.25
H 3.23 -1.10 -0.22
C -0.85 1.54 0.25
N 2.43 -0.65 0.20
N -0.02 0.55 -0.16
S -1.60 -1.91 -1.49
C -0.60 2.89 -0.38
H 1.30 -2.42 0.67
H 1.14 -1.77 -0.97
H 0.84 0.80 -0.62
H -1.56 3.31 -0.69
O -1.73 1.36 1.07

Rotational constants (GHz): 1.415, 1.041, 0.725

### CC(=O)NC[C@H](CN)C1CC1, C8H16N2O

27
CC(=O)NC[C@H](CN)C1CC1
N 0.49 2.56 0.87
C 1.33 -1.10 0.08
C 1.02 1.37 0.21
H 1.50 -3.32 0.19
C -2.78 0.57 -2.29
H -1.46 -1.11 -0.93
C 2.73 -1.49 0.47
H 1.27 -2.50 1.80
H -1.35 0.60 1.45
H 1.11 -1.15 -0.97
H -2.37 1.30 -2.99
H 3.18 -0.96 1.30
C 1.58 -2.41 0.77
H -2.62 -0.43 -2.68
H 1.00 0.01 1.86
H 3.42 -1.77 -0.32
N -1.50 -0.26 -0.40
C -0.87 -0.21 0.90
H -3.85 0.76 -2.22
C -2.16 0.80 -0.94
H -1.07 -1.15 1.41
H 0.70 2.56 1.86
C 0.64 0.02 0.83
H 2.11 1.43 0.19
H 0.68 1.39 -0.83
H -0.51 2.61 0.75
O -2.25 1.87 -0.37

Rotational constants (GHz): 1.654, 0.681, 0.549

### CC(=O)NC[C@H](CN)CCO, C7H16N2O2

27
CC(=O)NC[C@H](CN)CCO
C 0.72 -0.40 -0.14
H 3.24 -0.73 0.96
H -4.13 -0.69 0.32
H 0.58 -1.85 1.44
H -0.81 0.53 -2.24
C 1.06 1.04 -2.21
N 2.44 -0.93 1.55
O -2.17 0.65 -0.85
H 2.19 -0.70 -1.67
C 0.09 0.71 0.70
N -1.23 0.36 1.18
H 2.75 -1.62 2.22
O -0.05 0.44 -2.83
H -0.00 1.62 0.12
H 0.79 2.01 -1.77
H 0.72 0.92 1.56
C -3.63 0.05 0.94
H 1.79 1.25 -3.00
H -3.56 -0.33 1.96
H -0.08 -0.88 -0.71
C 1.71 0.15 -1.16
H -1.38 0.14 2.14
H 2.51 0.72 -0.66
C 1.34 -1.47 0.75
C -2.29 0.37 0.34
H -4.24 0.95 0.93
H 1.64 -2.32 0.12

Rotational constants (GHz): 1.247, 0.803, 0.539

### CC(=O)NC[C@H](CN)c1ccco1, C9H14N2O2

27
CC(=O)NC[C@H](CN)c1ccco1
H -3.97 -1.63 1.56
N -0.01 0.02 -1.51
H -1.69 1.15 -1.05
C -1.86 -2.18 2.02
N 1.76 2.23 0.80
H 1.28 3.07 1.09
C -0.46 1.01 0.72
O -2.50 -0.26 1.10
C 1.22 0.12 -2.08
H 1.03 0.93 2.25
H 1.02 -1.94 -2.75
H 1.90 2.27 -0.20
H -0.97 1.88 1.16
H -0.44 -0.88 -1.47
H 0.32 -1.62 2.01
C -1.14 -0.22 1.23
H 2.62 -1.46 -2.15
C -0.70 -1.37 1.79
H -0.16 2.03 -1.16
C 1.75 -1.13 -2.72
H 1.53 0.18 0.75
H 2.08 -0.90 -3.73
C 1.00 1.04 1.17
C -0.63 1.12 -0.80
H -1.90 -3.17 2.46
O 1.86 1.17 -2.08
C -2.92 -1.46 1.58

Rotational constants (GHz): 1.256, 0.516, 0.439